**Conformers (calculated, isolated molecules, atoms numbered as in the SMILES, hydrogens last, machine-learned potential, ±0.1 kcal/mol)**

C=CC/C(=N/O)S(C)(=O)=O

conformer	shape	relative energy (kcal/mol)
1	C1-C2-C3-C4 -107°; C2-C3-C4-N5 -94°; C4-N5-O6-H16 177°; C3-C4-S7-C8 -115°	0.00
2	C1-C2-C3-C4 111°; C2-C3-C4-N5 -106°; C4-N5-O6-H16 177°; C3-C4-S7-C8 -122°	0.11
3	C1-C2-C3-C4 -117°; C2-C3-C4-N5 109°; C4-N5-O6-H16 177°; C3-C4-S7-C8 -127°	0.46
4	C1-C2-C3-C4 -110°; C2-C3-C4-N5 -100°; C4-N5-O6-H16 -178°; C3-C4-S7-C8 131°	0.51
5	C1-C2-C3-C4 9°; C2-C3-C4-N5 -102°; C4-N5-O6-H16 -178°; C3-C4-S7-C8 127°	0.56

C=CC/C(=N\O)S(C)(=O)=O

conformer	shape	relative energy (kcal/mol)
1	C1-C2-C3-C4 -115°; C2-C3-C4-N5 86°; C4-N5-O6-H16 179°; C3-C4-S7-C8 174°	0.00
2	C1-C2-C3-C4 -112°; C2-C3-C4-N5 -73°; C4-N5-O6-H16 -178°; C3-C4-S7-C8 -175°	0.28
3	C1-C2-C3-C4 -5°; C2-C3-C4-N5 -80°; C4-N5-O6-H16 -179°; C3-C4-S7-C8 173°	0.84